Isomers (computed, isolated molecules, 298.15 K)

**C6H12FNO2 (±1.9 kJ/mol)**

isomer,ΔH relative to the lowest isomer listed (kJ/mol)
CC(C)COC(=O)NCF,0
O=C(CCF)NCCCO,34
CC(C)[C@H](N)C(=O)OCF,41
CN(C)[C@H](O)C(=O)CCF,124
CC(C)(C)C[C@H](F)[N+](=O)[O-],306

**C10H19ClS (±0.9 kJ/mol)**

isomer,ΔH relative to the lowest isomer listed (kJ/mol)
CS[C@H]1C[C@H](Cl)[C@@H](C(C)(C)C)C1,0
CS[C@H]1C[C@@H](Cl)[C@H](C(C)(C)C)C1,4
CS[C@H]1C[C@H](C(C)(C)C)[C@H](Cl)C1,7
CS[C@@H]1C[C@H](C(C)(C)C)[C@H](Cl)C1,11

**C11H18BrNO2 (±1 kJ/mol)**

isomer,ΔH relative to the lowest isomer listed (kJ/mol)
C#CN(C)[C@H]1[C@H](Br)[C@@H](OC)C[C@@H]1OCC,0
C#CN(C)[C@H]1[C@H](Br)[C@H](OC)C[C@@H]1OCC,4
C#CN(C)[C@H]1[C@H](Br)[C@@H](OC)C[C@H]1OCC,13
C#CN(C)[C@H]1[C@H](Br)[C@H](OC)C[C@H]1OCC,13

**C16H19NO3 (±4 kJ/mol)**

isomer,ΔH relative to the lowest isomer listed (kJ/mol)
COC(=O)[C@]1(/N=C/C2CCC2)COc2ccccc2C1,0
N[C@H]1C[C@H]2C[C@@]3(C(=O)Oc4ccccc4)C[C@@]23C[C@H]1O,12
C[C@H](c1ccccc1/C=N/O)[C@@H]1C[C@H]2O[C@H]3O[C@H]3C[C@H]12,239

**C11H18OS2 (±1 kJ/mol)**

isomer,ΔH relative to the lowest isomer listed (kJ/mol)
CC(=O)[C@H]1CCC[C@]2(C)[C@@H](S)CS[C@H]12,0
CC(=O)[C@H]1CCC[C@]2(C)[C@H](S)CS[C@H]12,7
CC(=O)[C@H]1CCC[C@]2(C)[C@H]1SC[C@H]2S,9
CC(=O)[C@H]1CCC[C@]2(C)[C@@H](S)CS[C@@H]12,22

**C6H12N2O2 (±0.8 kJ/mol)**

isomer,ΔH relative to the lowest isomer listed (kJ/mol)
CC(=O)N/C=N/CCCO,0
CC(=O)N/C=N\CCCO,6

**C5H11OP (±0.7 kJ/mol)**

isomer,ΔH relative to the lowest isomer listed (kJ/mol)
C/C(O)=C/P(C)C,0
C/C(O)=C\P(C)C,10

**C11H24F3NOSi2 (±1.2 kJ/mol)**

isomer,ΔH relative to the lowest isomer listed (kJ/mol)
C[Si](C)(C)C1([Si](C)(C)C)C[C@H](C(F)(F)F)[C@H]1NO,0
C[Si](C)(C)C1([Si](C)(C)C)C[C@H](C(F)(F)F)[C@@H]1NO,17